Calculated enthalpies of isomers of C12H24N2O2Si (gas phase, 298.15 K, from a machine-learned potential, ±1.1 kJ/mol):

| isomer | relative enthalpy (kJ/mol) |
| --- | --- |
| CC(C)[C@H]1O[C@H]2C[C@@H](C(N)=O)N[C@@]21[Si](C)(C)C | 185 |
| CC(C)[C@H]1O[C@H]2C[C@@H](C(N)=O)N[C@]21[Si](C)(C)C | 13 |
| CC(C)[C@H]1O[C@H]2C[C@H](C(N)=O)N[C@]21[Si](C)(C)C | 0 |